Computed geometry and vibrations (isolated molecules, Å, at the energy minimum)

**C#Cc1cc(OCC)ccc1C=O, C11H10O2**

Harmonic vibrations (cm^-1): 49, 101, 110, 113, 138, 151, 179, 225, 256, 311, 319, 364, 398, 470, 472, 479, 556, 627, 640, 662, 680, 726, 730, 815, 836, 851, 878, 915, 984, 993, 1024, 1083, 1108, 1150, 1179, 1189, 1233, 1283, 1299, 1314, 1359, 1405, 1424, 1435, 1448, 1494, 1510, 1525, 1538, 1615, 1643, 1742, 2162, 2982, 3021, 3055, 3067, 3136, 3143, 3200, 3214, 3229, 3460
Zero-point energy: 471 kJ/mol
Entropy at 298.15 K (vibrations below 60 cm^-1 counted as 60): 460.0 J/(mol K)
Rotational constants (GHz): 1.487, 0.451, 0.347

23
C#Cc1cc(OCC)ccc1C=O C11H10O2
C 3.4787 -1.1696 1.5672
C 2.6514 -0.6500 0.8582
C 1.6342 -0.0494 0.0470
C 0.2948 -0.2819 0.3882
C -0.7185 0.2866 -0.3746
O -2.0362 0.1213 -0.1298
C -2.4061 -0.6931 0.9794
C -3.9121 -0.7208 1.0331
C -0.4030 1.0905 -1.4793
C 0.9149 1.3129 -1.8095
C 1.9516 0.7497 -1.0569
C 3.3527 1.0094 -1.4394
O 3.6710 1.6928 -2.3890
H 4.2121 -1.6237 2.1864
H 0.0806 -0.9029 1.2430
H -1.9983 -1.6976 0.8437
H -1.9866 -0.2706 1.8956
H -4.3180 -1.1484 0.1191
H -4.3075 0.2854 1.1524
H -4.2394 -1.3263 1.8765
H -1.2120 1.5196 -2.0521
H 1.1802 1.9285 -2.6575
H 4.1157 0.5374 -0.8018

**CC(C)OCC[C@]1(N)CCc2nc(C(=O)O)cc(F)c21, C14H19FN2O3**

Harmonic vibrations (cm^-1): 26, 33, 38, 71, 78, 104, 132, 145, 166, 181, 188, 223, 225, 254, 257, 277, 317, 343, 349, 369, 405, 410, 428, 443, 449, 473, 514, 556, 559, 577, 604, 626, 662, 671, 719, 746, 771, 800, 805, 821, 874, 898, 914, 930, 939, 946, 952, 955, 967, 997, 1019, 1032, 1052, 1107, 1122, 1128, 1140, 1160, 1169, 1186, 1211, 1214, 1225, 1248, 1276, 1299, 1301, 1312, 1336, 1356, 1372, 1379, 1390, 1403, 1412, 1418, 1422, 1430, 1460, 1475, 1478, 1490, 1491, 1493, 1498, 1504, 1512, 1518, 1634, 1639, 1653, 1836, 3011, 3025, 3038, 3040, 3042, 3044, 3047, 3086, 3106, 3111, 3119, 3119, 3122, 3126, 3132, 3232, 3474, 3570, 3610
Zero-point energy: 850 kJ/mol
Entropy at 298.15 K (vibrations below 60 cm^-1 counted as 60): 588.4 J/(mol K)
Rotational constants (GHz): 0.925, 0.149, 0.138

39
CC(C)OCC[C@]1(N)CCc2nc(C(=O)O)cc(F)c21 C14H19FN2O3
C 0.1952 -4.9656 -0.0765
C -0.0344 -3.6039 -0.7068
C 0.1105 -3.6474 -2.2120
O 0.9330 -2.6670 -0.2245
C 0.5975 -2.0855 1.0252
C -0.3038 -0.8648 0.8968
C 0.3071 0.2853 0.0936
N 0.2779 -0.0627 -1.3308
C 1.7113 0.6934 0.6234
C 1.8563 2.1936 0.3348
C 0.4306 2.6674 0.3662
N 0.0550 3.9374 0.4696
C -1.2645 4.1681 0.4613
C -1.6754 5.6088 0.5918
O -2.8215 5.9658 0.6010
O -0.6459 6.4512 0.6961
C -2.2341 3.1837 0.3431
C -1.7975 1.8743 0.2271
F -2.6971 0.9001 0.1039
C -0.4460 1.5883 0.2502
H -0.5615 -5.6734 -0.4139
H 0.1491 -4.9171 1.0104
H 1.1773 -5.3408 -0.3625
H -1.0359 -3.2412 -0.4507
H -0.1235 -2.6794 -2.6509
H -0.5612 -4.3919 -2.6373
H 1.1339 -3.9171 -2.4728
H 1.5427 -1.8141 1.4953
H 0.1142 -2.8233 1.6719
H -0.5235 -0.5104 1.9075
H -1.2518 -1.1432 0.4366
H 0.8155 -0.9114 -1.4661
H 0.7007 0.6742 -1.8831
H 2.4921 0.0856 0.1701
H 1.7441 0.5392 1.7043
H 2.4766 2.7169 1.0591
H 2.2812 2.3815 -0.6539
H 0.1570 5.9012 0.6601
H -3.2812 3.4441 0.3424

**NC1(C(=O)c2ncc3ccc4c(c3n2)CCNC4)CCCC1, C17H20N4O**

Harmonic vibrations (cm^-1): 14, 49, 51, 74, 85, 97, 124, 156, 181, 206, 246, 269, 272, 282, 295, 316, 335, 375, 400, 413, 434, 446, 458, 462, 511, 523, 541, 557, 588, 614, 644, 677, 713, 730, 757, 777, 806, 819, 830, 848, 866, 877, 881, 901, 923, 926, 937, 957, 966, 975, 986, 1009, 1022, 1038, 1048, 1059, 1064, 1074, 1089, 1122, 1133, 1167, 1180, 1212, 1215, 1220, 1238, 1243, 1253, 1256, 1284, 1296, 1305, 1317, 1324, 1338, 1342, 1352, 1355, 1361, 1363, 1381, 1418, 1428, 1446, 1472, 1478, 1481, 1484, 1489, 1492, 1496, 1510, 1512, 1523, 1607, 1630, 1661, 1671, 1752, 2928, 2945, 3046, 3056, 3058, 3063, 3068, 3070, 3094, 3099, 3100, 3105, 3118, 3127, 3147, 3172, 3191, 3479, 3544, 3558
Zero-point energy: 929 kJ/mol
Entropy at 298.15 K (vibrations below 60 cm^-1 counted as 60): 574.5 J/(mol K)
Rotational constants (GHz): 0.482, 0.208, 0.156

42
NC1(C(=O)c2ncc3ccc4c(c3n2)CCNC4)CCCC1 C17H20N4O
N 3.5189 -1.9284 2.4418
C 2.4214 -1.3224 1.6952
C 1.8362 -0.1307 2.4576
O 2.0461 0.0247 3.6393
C 0.9606 0.8795 1.7412
N 1.0831 2.1570 2.1891
C 0.3052 3.0393 1.6091
C -0.6274 2.7063 0.6028
C -1.4865 3.6457 -0.0100
C -2.3487 3.2203 -0.9816
C -2.3918 1.8608 -1.3854
C -1.5709 0.9221 -0.7992
C -0.6657 1.3528 0.2106
N 0.1658 0.4437 0.7913
C -1.6164 -0.5252 -1.2047
C -2.8772 -0.8272 -1.9937
N -3.0232 0.1817 -3.0352
C -3.3735 1.4669 -2.4569
C 1.3449 -2.4120 1.4797
C 1.7903 -3.0992 0.1922
C 2.2042 -1.9231 -0.6899
C 2.9208 -0.9639 0.2727
H 3.2411 -2.0125 3.4137
H 4.3123 -1.2977 2.4437
H 0.3985 4.0702 1.9356
H -1.4483 4.6835 0.2928
H -3.0115 3.9260 -1.4662
H -1.5504 -1.1551 -0.3174
H -0.7425 -0.7509 -1.8188
H -3.7420 -0.8434 -1.3132
H -2.8020 -1.8075 -2.4606
H -3.7348 -0.0963 -3.6962
H -3.3684 2.2246 -3.2415
H -4.3803 1.4682 -2.0084
H 0.3672 -1.9549 1.3365
H 1.3054 -3.0744 2.3436
H 1.0059 -3.7107 -0.2524
H 2.6500 -3.7369 0.3983
H 1.3134 -1.4383 -1.0890
H 2.8344 -2.2149 -1.5285
H 2.7381 0.0784 0.0161
H 3.9981 -1.1260 0.2457

**CCCC(Br)Br, C4H8Br2**

Harmonic vibrations (cm^-1): 74, 104, 132, 167, 248, 270, 294, 426, 589, 699, 757, 887, 915, 1038, 1074, 1123, 1125, 1187, 1239, 1292, 1330, 1342, 1401, 1420, 1480, 1502, 1509, 1517, 3034, 3037, 3041, 3080, 3095, 3114, 3123, 3149
Zero-point energy: 298 kJ/mol
Entropy at 298.15 K (vibrations below 60 cm^-1 counted as 60): 388.0 J/(mol K)
Rotational constants (GHz): 1.414, 0.911, 0.571

14
CCCC(Br)Br C4H8Br2
C 0.2030 -1.5344 1.2590
C 0.2014 -0.8015 -0.0751
C -0.2167 0.6531 0.0968
C -0.2785 1.4173 -1.2056
Br -1.0447 3.1760 -0.9296
Br 1.4696 1.5844 -2.0283
H -0.7828 -1.5073 1.7236
H 0.4875 -2.5775 1.1348
H 0.9097 -1.0743 1.9498
H 1.1933 -0.8461 -0.5246
H -0.4834 -1.2939 -0.7700
H -1.2147 0.6966 0.5392
H 0.4606 1.1706 0.7784
H -0.9044 0.9369 -1.9485

**NC(=O)[C@H]1NCC[C@H]2[C@@H]1N[C@H]2/N=C\c1ccnnn1, C11H15N7O**

Harmonic vibrations (cm^-1): 17, 25, 44, 69, 74, 91, 139, 153, 196, 238, 270, 297, 306, 325, 341, 358, 398, 414, 473, 499, 536, 541, 548, 596, 643, 684, 694, 714, 751, 757, 780, 789, 810, 820, 851, 878, 886, 919, 941, 953, 962, 984, 1005, 1008, 1018, 1030, 1062, 1068, 1079, 1099, 1099, 1121, 1126, 1158, 1175, 1207, 1238, 1244, 1256, 1266, 1285, 1308, 1319, 1334, 1350, 1368, 1370, 1377, 1384, 1406, 1414, 1426, 1435, 1485, 1497, 1525, 1571, 1578, 1608, 1703, 1755, 3035, 3038, 3041, 3045, 3074, 3092, 3096, 3098, 3113, 3195, 3210, 3532, 3572, 3582, 3736
Zero-point energy: 724 kJ/mol
Entropy at 298.15 K (vibrations below 60 cm^-1 counted as 60): 540.8 J/(mol K)
Rotational constants (GHz): 0.851, 0.213, 0.204

34
NC(=O)[C@H]1NCC[C@H]2[C@@H]1N[C@H]2/N=C\c1ccnnn1 C11H15N7O
N 3.7218 -1.5344 -1.7060
C 2.9776 -1.9030 -0.6435
O 3.0023 -3.0164 -0.1471
C 2.0978 -0.7875 -0.0662
N 1.9658 0.3431 -0.9847
C 0.7549 0.3558 -1.8319
C 0.1780 -1.0354 -2.0507
C -0.2072 -1.7200 -0.7497
C 0.7789 -1.3915 0.3886
N -0.1881 -0.4026 0.9286
C -1.2683 -1.0058 0.1190
N -2.1902 -0.1517 -0.5864
C -2.6328 0.9285 -0.0917
C -2.4028 1.5081 1.2572
C -2.3242 2.8790 1.4375
C -2.1296 3.2981 2.7365
N -2.0598 2.4388 3.7580
N -2.1931 1.1446 3.5260
N -2.3591 0.6718 2.3041
H 4.3626 -2.1933 -2.1059
H 3.6349 -0.5904 -2.0391
H 2.6380 -0.4317 0.8150
H 1.9774 1.1913 -0.4405
H -0.0148 0.9861 -1.3839
H 1.0171 0.7916 -2.7973
H -0.6930 -0.9549 -2.7012
H 0.9137 -1.6569 -2.5665
H -0.4002 -2.7770 -0.9120
H 0.9677 -2.2366 1.0475
H -0.3447 -0.4597 1.9265
H -1.8748 -1.7285 0.6715
H -3.2852 1.5299 -0.7240
H -2.3961 3.5702 0.6102
H -2.0248 4.3404 3.0021

**NC(=O)[C@H]1NCC[C@@H]2[C@H]1N[C@H]2/N=C\c1ccnnn1, C11H15N7O**

Harmonic vibrations (cm^-1): 15, 44, 50, 57, 93, 108, 121, 169, 193, 225, 259, 296, 310, 329, 334, 357, 383, 408, 450, 487, 513, 533, 567, 597, 643, 675, 681, 705, 732, 788, 802, 811, 841, 850, 858, 897, 923, 932, 946, 955, 960, 983, 997, 1009, 1021, 1037, 1052, 1075, 1096, 1101, 1112, 1128, 1148, 1160, 1184, 1189, 1221, 1247, 1253, 1265, 1279, 1307, 1320, 1326, 1349, 1355, 1370, 1386, 1391, 1397, 1411, 1414, 1441, 1483, 1499, 1507, 1568, 1598, 1608, 1680, 1761, 3014, 3034, 3039, 3060, 3063, 3087, 3092, 3095, 3108, 3197, 3211, 3459, 3532, 3589, 3738
Zero-point energy: 723 kJ/mol
Entropy at 298.15 K (vibrations below 60 cm^-1 counted as 60): 540.9 J/(mol K)
Rotational constants (GHz): 1.060, 0.186, 0.163

34
NC(=O)[C@H]1NCC[C@@H]2[C@H]1N[C@H]2/N=C\c1ccnnn1 C11H15N7O
N -0.3032 -0.7630 -4.8927
C 0.5090 -0.8991 -3.8223
O 1.3277 -1.7927 -3.7000
C 0.3497 0.1921 -2.7695
N -0.9892 0.7735 -2.7988
C -1.0996 1.8212 -1.7804
C -0.9853 1.2641 -0.3657
C 0.2941 0.4496 -0.1634
C 0.7602 -0.3404 -1.4133
N -0.0261 -1.4906 -0.9244
C 0.0196 -0.9499 0.4402
N 1.1472 -1.4686 1.1906
C 1.3176 -1.2050 2.4229
C 0.5141 -0.3589 3.3352
C 0.7267 -0.4286 4.7046
C -0.0632 0.3957 5.4759
N -0.9689 1.2189 4.9366
N -1.1148 1.2530 3.6242
N -0.3959 0.4844 2.8239
H -0.9764 -0.0180 -4.9024
H -0.2560 -1.4417 -5.6290
H 1.0486 0.9892 -3.0483
H -1.6406 0.0329 -2.5494
H -0.3126 2.5534 -1.9777
H -2.0540 2.3317 -1.9058
H -1.0383 2.0624 0.3745
H -1.8531 0.6236 -0.1922
H 1.0660 1.0254 0.3416
H 1.8353 -0.5254 -1.3884
H 0.4262 -2.3887 -1.0423
H -0.9081 -1.0642 1.0016
H 2.1761 -1.6696 2.9061
H 1.4634 -1.0920 5.1342
H 0.0037 0.4253 6.5540